Computed conformers (gas phase, atoms numbered as in the SMILES, hydrogens last, machine-learned potential, ±0.1 kcal/mol)

C[S@](=O)[P@@H]CF:

conformer: shape | ΔE (kcal/mol)
- 1: C1-S2-P4-C5 82°; S2-P4-C5-F6 -94° | 0.00
- 2: C1-S2-P4-C5 174°; S2-P4-C5-F6 60° | 2.41
- 3: C1-S2-P4-C5 179°; S2-P4-C5-F6 -178° | 4.25

CCO[C@]12CCN[C@H]1CC2:

- 1: C1-C2-O3-C4 -174°; C2-O3-C4-C5 -67° | 0.00
- 2: C1-C2-O3-C4 -173°; C2-O3-C4-C5 -65° | 0.66
- 3: C1-C2-O3-C4 162°; C2-O3-C4-C5 61° | 0.81
- 4: C1-C2-O3-C4 170°; C2-O3-C4-C5 167° | 1.45

CO[C@H]1O[C@@H]1c1ccc(C#N)cc1:

- 1: C1-O2-C3-O4 80°; O4-C5-C6-C7 -16° | 0.00
- 2: C1-O2-C3-O4 -170°; O4-C5-C6-C7 -16° | 2.03

C#CCC(=N)c1cccs1:

- 1: C2-C3-C4-N5 0°; C3-C4-C6-C7 -179° | 0.00
- 2: C2-C3-C4-N5 -112°; C3-C4-C6-C7 1° | 0.72
- 3: C2-C3-C4-N5 -116°; C3-C4-C6-C7 1° | 1.12
- 4: C2-C3-C4-N5 -116°; C3-C4-C6-C7 -158° | 2.14

C=CC[C@H]1NC(=O)[C@H]1N(C)C:

- 1: C1-C2-C3-C4 -110°; C2-C3-C4-N5 64°; C6-C8-N9-C10 179° | 0.00
- 2: C1-C2-C3-C4 114°; C2-C3-C4-N5 61°; C6-C8-N9-C10 -58° | 0.78
- 3: C1-C2-C3-C4 119°; C2-C3-C4-N5 -41°; C6-C8-N9-C10 -179° | 1.53
- 4: C1-C2-C3-C4 128°; C2-C3-C4-N5 167°; C6-C8-N9-C10 -52° | 1.82
- 5: C1-C2-C3-C4 -102°; C2-C3-C4-N5 -179°; C6-C8-N9-C10 -46° | 2.19

C=CC[C@H]1NC(=O)[C@@H]1N(C)C:

- 1: C1-C2-C3-C4 -112°; C2-C3-C4-N5 68°; C6-C8-N9-C10 69° | 0.00
- 2: C1-C2-C3-C4 116°; C2-C3-C4-N5 -178°; C6-C8-N9-C10 -170° | 0.50
- 3: C1-C2-C3-C4 114°; C2-C3-C4-N5 66°; C6-C8-N9-C10 70° | 0.58
- 4: C1-C2-C3-C4 -112°; C2-C3-C4-N5 -173°; C6-C8-N9-C10 -169° | 0.59
- 5: C1-C2-C3-C4 5°; C2-C3-C4-N5 71°; C6-C8-N9-C10 69° | 0.59